Geometry, computed (gas phase, Å, at the energy minimum)

22
C6H11NO3S
O 0.8943 2.4560 -0.1769
O -0.2605 -1.1989 -2.4859
H 0.9970 0.8292 1.6967
H 0.1651 -0.3741 -2.7423
H 0.3399 -0.6410 2.4209
N 0.2623 1.7485 -0.9356
S -1.8635 1.7578 0.8086
H -0.0314 -2.7009 -1.1806
H 1.6764 -0.2240 -0.6601
H -0.7762 1.7773 2.9604
C 0.1154 0.1918 1.7543
C 0.9483 -0.9790 -0.3508
H 1.4608 -2.2514 -2.0025
C 0.5565 -1.8536 -1.5334
H -1.0461 -1.0446 0.4371
H -1.4294 0.5875 -1.2480
C -0.8579 0.8802 -0.3758
C -0.2318 -0.3182 0.3574
H -1.8106 0.3548 2.7496
C -1.0736 0.9943 2.2687
O 0.4992 1.6223 -2.1339
H 1.4658 -1.6142 0.3723

Structure: O=[N+]([O-])[C@@H]1SCC[C@@H]1CCO

20
C5H10N2O3
H 0.8649 -1.5810 -1.2468
O 1.2753 2.1047 -1.7413
H -1.4104 1.2504 0.7194
N -0.0182 0.2747 -1.3736
C 1.1786 0.9089 -1.5653
C -1.2292 1.0969 -1.2994
H -0.3463 -1.9824 2.8346
H -0.0477 -0.2523 2.9546
H -0.6569 2.5236 0.0104
C -0.0693 -1.0902 -0.9887
H -0.9129 -1.5881 -1.4568
C 0.7705 -1.1392 1.2182
O -0.3200 -1.2522 0.4241
C 0.3939 -1.2055 2.6658
O 1.8845 -0.9872 0.7905
N -1.4095 1.8557 -0.0891
H -1.1951 1.7913 -2.1338
H 1.2830 -1.3803 3.2608
H 2.0387 0.2288 -1.5521
H -2.0740 0.4234 -1.4316

Structure: CC(=O)OCN(C=O)CN

37
C11H21BrN2O2
H -0.5011 -0.2690 3.2325
H 1.1712 2.0344 -2.1975
H 0.4391 2.2099 -0.6042
H -0.3078 0.2792 -4.8134
H -0.7252 -1.3065 -0.6794
C -2.2864 1.0534 -0.2574
H -0.6817 1.1295 1.1443
H -1.5879 -1.6117 1.4380
H -2.0680 -0.9409 3.7383
N 2.2258 1.1909 -0.6215
H 1.5178 1.0589 1.3318
C 0.1096 0.7622 -3.9374
O 0.8365 -1.5105 1.5404
H -3.0110 1.5350 0.3976
H 1.5707 -2.8841 2.8233
H 2.7954 0.6519 -1.2632
C 1.0991 -0.8064 0.3420
C -1.5695 -0.2667 3.0497
H -2.9780 -0.5407 1.4749
H 2.9529 0.1035 0.9979
H 2.8002 -1.7758 2.1938
H 1.1924 0.8198 -4.0423
C -0.2927 -0.0658 -2.7366
H -1.8660 1.8143 -0.9135
H 1.6107 -1.4734 -0.3663
C -1.8959 -0.5792 1.6080
H -2.8103 0.3262 -0.8801
Br -2.1867 1.5193 3.5608
C 1.9913 0.4115 0.5907
H 2.1495 -3.0636 1.1539
O -0.9752 -1.0694 -2.8733
C 0.9729 1.5215 -1.2642
H -0.2785 1.7776 -3.8685
N 0.1317 0.3597 -1.5090
C -0.2295 -0.4077 -0.3165
C -1.2191 0.3585 0.5857
C 1.9037 -2.3458 1.9408

Structure: CO[C@@H]1CNCN(C(C)=O)[C@@H]1[C@@H](C)CCBr